Conformers of CP(C)[C@@H]1C[C@@H](B(O)O)OSC[C@H]1C#N, calculated (gas phase, atoms numbered as in the SMILES, hydrogens last, ±0.1 kcal/mol)

| conformer | shape | ΔE (kcal/mol) |
| --- | --- | --- |
| 1 | C1-P2-C4-C5 -60°; C5-C6-B7-O8 110°; C6-B7-O8-H26 -1°; C6-B7-O9-H27 179° | 0.00 |
| 2 | C1-P2-C4-C5 -50°; C5-C6-B7-O8 -55°; C6-B7-O8-H26 180°; C6-B7-O9-H27 0°; hydrogen bond O9-H···O10 2.18 Å | 1.80 |
| 3 | C1-P2-C4-C5 -174°; C5-C6-B7-O8 104°; C6-B7-O8-H26 2°; C6-B7-O9-H27 -4° | 4.82 |
| 4 | C1-P2-C4-C5 -64°; C5-C6-B7-O8 142°; C6-B7-O8-H26 180°; C6-B7-O9-H27 -176° | 6.69 |
| 5 | C1-P2-C4-C5 -59°; C5-C6-B7-O8 -8°; C6-B7-O8-H26 -175°; C6-B7-O9-H27 -178° | 7.86 |